Computed forces (±9 kJ/mol/nm), one bond to hydrogen stretched or pressed. Atoms in the order of the SMILES, hydrogens last

molecule,bond,relaxed length (nm),length (nm),"force on H, away from its neighbour (kJ/mol/nm)",energy above the relaxed shape (kJ/mol)
C/N=C(\CCO)CCOC,C1–H12,0.1091,0.0961,6065,34.8